Vibrations, calculated (isolated molecules, harmonic):

**C#C[C@H]1CSC[C@@](OC)(C(=O)[C@]23CCCC[C@H]2CCS3)CO1, C17H24O3S2**

Harmonic vibrations (cm^-1): 28, 40, 60, 76, 99, 113, 130, 140, 144, 157, 178, 185, 196, 206, 235, 240, 256, 272, 278, 288, 324, 336, 351, 372, 386, 402, 417, 448, 472, 482, 500, 524, 538, 573, 616, 625, 647, 677, 682, 707, 731, 757, 778, 794, 805, 820, 848, 862, 873, 901, 916, 931, 940, 948, 960, 971, 996, 1015, 1022, 1048, 1064, 1070, 1077, 1086, 1106, 1130, 1138, 1158, 1164, 1177, 1180, 1184, 1197, 1217, 1225, 1244, 1251, 1258, 1284, 1288, 1293, 1304, 1313, 1328, 1333, 1347, 1348, 1352, 1374, 1382, 1384, 1394, 1400, 1404, 1452, 1461, 1482, 1485, 1491, 1494, 1496, 1504, 1507, 1508, 1509, 1510, 1731, 2166, 2998, 3018, 3029, 3032, 3035, 3050, 3052, 3057, 3061, 3062, 3070, 3076, 3080, 3083, 3086, 3103, 3110, 3115, 3120, 3122, 3126, 3137, 3149, 3460
Zero-point energy: 1015.6 kJ/mol
Entropy at 298.15 K (vibrations below 60 cm^-1 counted as 60): 631.0 J/(mol K)
Rotational constants (GHz): 0.485, 0.156, 0.145

**C#C[C@H]1CSC[C@@](OC)(C(=O)[C@@]23CCCC[C@H]2CCS3)CO1, C17H24O3S2**

Harmonic vibrations (cm^-1): 22, 44, 55, 89, 92, 123, 126, 129, 140, 144, 166, 172, 198, 214, 224, 244, 263, 286, 300, 312, 322, 338, 361, 381, 401, 416, 435, 447, 461, 487, 509, 524, 534, 549, 603, 610, 648, 665, 676, 695, 739, 760, 784, 805, 819, 832, 845, 857, 861, 874, 915, 928, 955, 960, 963, 986, 995, 1002, 1014, 1052, 1077, 1077, 1084, 1100, 1121, 1124, 1130, 1149, 1151, 1166, 1182, 1194, 1202, 1212, 1226, 1235, 1254, 1260, 1280, 1286, 1292, 1300, 1313, 1322, 1343, 1347, 1348, 1364, 1372, 1380, 1381, 1389, 1400, 1410, 1465, 1474, 1484, 1492, 1492, 1494, 1502, 1504, 1508, 1512, 1517, 1537, 1735, 2167, 2973, 3013, 3020, 3026, 3042, 3044, 3058, 3066, 3068, 3073, 3077, 3080, 3085, 3090, 3099, 3113, 3116, 3125, 3132, 3132, 3138, 3140, 3144, 3459
Zero-point energy: 1016.9 kJ/mol
Entropy at 298.15 K (vibrations below 60 cm^-1 counted as 60): 629.6 J/(mol K)
Rotational constants (GHz): 0.389, 0.187, 0.175

**C#C[C@H]1CSCC[C@@H](C(=O)c2ccccc2)C1, C15H16OS**

Harmonic vibrations (cm^-1): 25, 38, 60, 74, 110, 134, 155, 182, 214, 223, 256, 288, 305, 335, 358, 409, 414, 440, 464, 477, 504, 530, 625, 653, 654, 665, 692, 701, 708, 757, 779, 793, 808, 848, 864, 906, 918, 952, 972, 999, 1011, 1016, 1018, 1022, 1047, 1057, 1059, 1103, 1117, 1143, 1173, 1175, 1200, 1209, 1219, 1243, 1271, 1283, 1300, 1320, 1332, 1338, 1349, 1360, 1366, 1389, 1412, 1461, 1470, 1482, 1491, 1500, 1528, 1629, 1647, 1735, 2168, 3027, 3040, 3047, 3048, 3052, 3055, 3089, 3094, 3111, 3112, 3184, 3193, 3202, 3210, 3213, 3460
Zero-point energy: 712.2 kJ/mol
Entropy at 298.15 K (vibrations below 60 cm^-1 counted as 60): 527.4 J/(mol K)
Rotational constants (GHz): 0.647, 0.272, 0.219

**C#C[C@H]1CSCC[C@](N)(N(C)C)[C@H]1OC, C11H20N2OS**

Harmonic vibrations (cm^-1): 49, 73, 95, 107, 124, 127, 171, 188, 211, 225, 239, 251, 273, 285, 291, 324, 339, 365, 371, 398, 413, 449, 450, 502, 517, 522, 614, 633, 643, 651, 687, 777, 792, 841, 851, 887, 919, 944, 965, 989, 1025, 1050, 1058, 1071, 1092, 1112, 1118, 1144, 1156, 1184, 1189, 1198, 1220, 1227, 1245, 1251, 1275, 1295, 1304, 1320, 1337, 1363, 1374, 1397, 1436, 1445, 1462, 1468, 1469, 1486, 1490, 1502, 1506, 1512, 1519, 1528, 1534, 1639, 2164, 2966, 3000, 3012, 3028, 3054, 3064, 3072, 3077, 3080, 3086, 3093, 3097, 3125, 3127, 3135, 3140, 3146, 3460, 3508, 3594
Zero-point energy: 799.0 kJ/mol
Entropy at 298.15 K (vibrations below 60 cm^-1 counted as 60): 531.7 J/(mol K)
Rotational constants (GHz): 0.615, 0.513, 0.404